Calculated interaction energies of C=C(C)CCC and CC(N)=O (acetamide), C···H (isolated molecules, molecules kept rigid in the shapes that they have in contact, zero with the same shapes far apart, ±0.1 kcal/mol):

{"distance_angstrom": 2.06, "interaction_energy_kcal_per_mol": -2.7}
{"distance_angstrom": 2.26, "interaction_energy_kcal_per_mol": -4.4}
{"distance_angstrom": 2.46, "interaction_energy_kcal_per_mol": -4.8}
{"distance_angstrom": 2.66, "interaction_energy_kcal_per_mol": -4.6}
{"distance_angstrom": 2.86, "interaction_energy_kcal_per_mol": -4.0}
{"distance_angstrom": 3.16, "interaction_energy_kcal_per_mol": -3.2}
{"distance_angstrom": 3.46, "interaction_energy_kcal_per_mol": -2.4}
{"distance_angstrom": 3.96, "interaction_energy_kcal_per_mol": -1.4}
{"distance_angstrom": 4.46, "interaction_energy_kcal_per_mol": -0.8}
{"distance_angstrom": 5.46, "interaction_energy_kcal_per_mol": -0.3}
{"distance_angstrom": 6.46, "interaction_energy_kcal_per_mol": -0.1}
{"distance_angstrom": 8.46, "interaction_energy_kcal_per_mol": 0.0}